Tautomers, calculated (gas phase, 298.15 K, ±1.9 kJ/mol)

tautomer A: tautomer B | ΔH (A to B) (kJ/mol) | ΔG (A to B) (kJ/mol) | B at equilibrium (%)
CN(CC1CC1)C(=O)CCl: CN(CC1CC1)C(O)=CCl | 82.3 | 84.2 | <1